# Tautomers, computed (gas phase, 298.15 K, machine-learned potential, ±0.6 kcal/mol)

tautomer A: tautomer B, ΔH (A to B) (kcal/mol), ΔG (A to B) (kcal/mol), B at equilibrium (%)
C=C(O)OC1=CN=C2CC(S)=CC=C12: CC(=O)Oc1c[nH]c2cc(S)ccc12, -57.4, -57.8, >99
C=C(O)OC1=CNC2=CC(=S)C=CC21: CC(=O)Oc1c[nH]c2cc(S)ccc12, -61.9, -63.3, >99
C=C(O)OC1=CN=C2C=C(S)C=CC12: CC(=O)Oc1c[nH]c2cc(S)ccc12, -63.8, -64.7, >99
CC(=O)Oc1c[nH]c2c1=CCC(=S)C=2: CC(=O)Oc1c[nH]c2cc(S)ccc12, -27.4, -27.6, >99